**Interaction energies of CC(C)C1=CC1 and CO, C···H, computed (gas phase, molecules kept rigid in the shapes that they have in contact, zero with the same shapes far apart, machine-learned potential, ±0.4 kJ/mol)**

distance (Å)	interaction energy (kJ/mol)
1.96	-7.2
2.16	-15.2
2.36	-17.1
2.56	-16.1
2.76	-14.0
3.06	-10.5
3.36	-7.6
3.86	-4.4
4.36	-2.6
5.36	-1.1
6.36	-0.5
8.36	-0.2